Relaxed molecules, computed positions (Å). Atoms in the order of the SMILES, hydrogens last

atom	x (Å)	y (Å)	z (Å)
C1	2.037	1.948	-1.336
C2	1.580	0.721	-0.616
O3	1.899	0.420	0.513
O4	0.763	-0.016	-1.374
C5	0.313	-1.263	-0.847
C6	-0.636	-1.174	0.352
O7	-0.032	-1.116	1.578
O8	-1.412	-2.305	0.297
O9	-1.432	0.008	0.095
C10	-2.162	0.523	1.098
F11	-1.438	1.276	1.926
F12	-3.095	1.300	0.566
F13	-2.771	-0.406	1.840
H14	2.662	2.541	-0.679
H15	2.590	1.661	-2.227
H16	1.170	2.521	-1.654
H17	1.159	-1.880	-0.552
H18	-0.227	-1.730	-1.663
H19	0.748	-0.542	1.491
H20	-1.714	-2.490	1.191

SMILES: CC(=O)OCC(O)(O)OC(F)(F)F


atom	x (Å)	y (Å)	z (Å)
C1	2.769	-2.309	-0.748
C2	1.555	-1.434	-0.731
O3	1.503	-0.257	-0.926
O4	0.470	-2.217	-0.421
O5	-0.715	-1.423	-0.299
C6	-0.732	-0.785	0.930
O7	0.151	-0.871	1.728
C8	-1.985	0.015	1.037
P9	-1.844	1.790	0.470
C10	-1.435	1.553	-1.301
C11	-0.191	2.239	1.124
H12	3.169	-2.343	0.264
H13	3.506	-1.869	-1.410
H14	2.524	-3.320	-1.057
H15	-2.790	-0.439	0.462
H16	-2.267	0.034	2.089
H17	-2.287	1.110	-1.815
H18	-0.553	0.934	-1.450
H19	-1.259	2.537	-1.736
H20	-0.203	2.197	2.212
H21	0.014	3.267	0.827
H22	0.602	1.594	0.748

SMILES: CC(=O)OOC(=O)CP(C)C